Enthalpies of homolysis, calculated (gas phase, 298.15 K, from a machine-learned potential, ±2 kJ/mol)

**CC(=O)c1ccnc(Br)n1**

{"bond": "C-Br", "radicals_formed": "CC(=O)c1ccn[c]n1 + bromine atom, [Br]", "enthalpy_of_homolysis_kj_per_mol": 325}
{"bond": "C-C", "radicals_formed": "methyl radical, [CH3] + O=[C]c1ccnc(Br)n1", "enthalpy_of_homolysis_kj_per_mol": 378}
{"bond": "C-C", "radicals_formed": "acetyl radical, C[C]=O + Brc1n[c]ccn1", "enthalpy_of_homolysis_kj_per_mol": 389}
{"bond": "C-H", "radicals_formed": "[CH2]C(=O)c1ccnc(Br)n1 + hydrogen atom, [H]", "enthalpy_of_homolysis_kj_per_mol": 399}
{"bond": "C-H", "radicals_formed": "CC(=O)c1c[c]nc(Br)n1 + hydrogen atom, [H]", "enthalpy_of_homolysis_kj_per_mol": 452}
{"bond": "C-H", "radicals_formed": "CC(=O)c1[c]cnc(Br)n1 + hydrogen atom, [H]", "enthalpy_of_homolysis_kj_per_mol": 490}

**CC(=O)c1ccnc(C#N)n1**

{"bond": "C-C", "radicals_formed": "methyl radical, [CH3] + N#Cc1nccc([C]=O)n1", "enthalpy_of_homolysis_kj_per_mol": 380}
{"bond": "C-C", "radicals_formed": "acetyl radical, C[C]=O + N#Cc1n[c]ccn1", "enthalpy_of_homolysis_kj_per_mol": 390}
{"bond": "C-H", "radicals_formed": "[CH2]C(=O)c1ccnc(C#N)n1 + hydrogen atom, [H]", "enthalpy_of_homolysis_kj_per_mol": 399}
{"bond": "C-H", "radicals_formed": "CC(=O)c1c[c]nc(C#N)n1 + hydrogen atom, [H]", "enthalpy_of_homolysis_kj_per_mol": 454}
{"bond": "C-H", "radicals_formed": "CC(=O)c1[c]cnc(C#N)n1 + hydrogen atom, [H]", "enthalpy_of_homolysis_kj_per_mol": 490}
{"bond": "C-C", "radicals_formed": "CC(=O)c1ccn[c]n1 + [C]#N", "enthalpy_of_homolysis_kj_per_mol": 522}

**CC(=O)c1ccnc(S(C)(=O)=O)n1**

{"bond": "C-S", "radicals_formed": "CC(=O)c1ccn[c]n1 + C[S](=O)=O", "enthalpy_of_homolysis_kj_per_mol": 310}
{"bond": "C-S", "radicals_formed": "CC(=O)c1ccnc([S](=O)=O)n1 + methyl radical, [CH3]", "enthalpy_of_homolysis_kj_per_mol": 312}
{"bond": "C-C", "radicals_formed": "methyl radical, [CH3] + CS(=O)(=O)c1nccc([C]=O)n1", "enthalpy_of_homolysis_kj_per_mol": 381}
{"bond": "C-C", "radicals_formed": "acetyl radical, C[C]=O + CS(=O)(=O)c1n[c]ccn1", "enthalpy_of_homolysis_kj_per_mol": 392}
{"bond": "C-H", "radicals_formed": "[CH2]C(=O)c1ccnc(S(C)(=O)=O)n1 + hydrogen atom, [H]", "enthalpy_of_homolysis_kj_per_mol": 399}
{"bond": "C-H", "radicals_formed": "[CH2]S(=O)(=O)c1nccc(C(C)=O)n1 + hydrogen atom, [H]", "enthalpy_of_homolysis_kj_per_mol": 440}
{"bond": "C-H", "radicals_formed": "CC(=O)c1c[c]nc(S(C)(=O)=O)n1 + hydrogen atom, [H]", "enthalpy_of_homolysis_kj_per_mol": 455}
{"bond": "C-H", "radicals_formed": "CC(=O)c1[c]cnc(S(C)(=O)=O)n1 + hydrogen atom, [H]", "enthalpy_of_homolysis_kj_per_mol": 489}

**CC(=O)c1ccnc([N+](=O)[O-])n1**

{"bond": "C-N", "radicals_formed": "CC(=O)c1ccn[c]n1 + O=[N+][O-]", "enthalpy_of_homolysis_kj_per_mol": 265}
{"bond": "C-C", "radicals_formed": "methyl radical, [CH3] + O=[C]c1ccnc([N+](=O)[O-])n1", "enthalpy_of_homolysis_kj_per_mol": 382}
{"bond": "C-C", "radicals_formed": "acetyl radical, C[C]=O + O=[N+]([O-])c1n[c]ccn1", "enthalpy_of_homolysis_kj_per_mol": 391}
{"bond": "C-H", "radicals_formed": "[CH2]C(=O)c1ccnc([N+](=O)[O-])n1 + hydrogen atom, [H]", "enthalpy_of_homolysis_kj_per_mol": 398}
{"bond": "C-H", "radicals_formed": "CC(=O)c1c[c]nc([N+](=O)[O-])n1 + hydrogen atom, [H]", "enthalpy_of_homolysis_kj_per_mol": 455}
{"bond": "C-H", "radicals_formed": "CC(=O)c1[c]cnc([N+](=O)[O-])n1 + hydrogen atom, [H]", "enthalpy_of_homolysis_kj_per_mol": 492}